Geometry (calculated, isolated molecules, Å, at the energy minimum)

35
C13H16N4OS
C 2.708 -1.247 0.863
H -1.971 2.003 -3.194
H 2.168 -2.106 0.466
N -0.909 -1.828 3.085
C -2.608 -0.586 -0.991
C 1.093 0.240 -0.558
O 2.707 1.156 0.641
N 0.300 -2.097 2.738
H 1.010 1.087 3.374
C -0.392 0.936 -2.216
C -1.819 1.026 -2.729
N -0.005 2.100 -1.378
C 2.136 -0.017 0.258
H 3.187 -0.403 2.789
H -2.822 1.549 -0.897
H -3.380 -0.806 -0.254
H 0.100 -1.165 -1.909
C -2.864 0.762 -1.654
H 0.111 2.975 -1.865
C 1.163 -1.038 2.820
H -1.044 -1.523 0.193
N 2.000 2.251 0.060
C -1.244 -0.578 -0.314
C 0.561 0.116 3.248
C 2.584 -1.219 2.394
H 3.758 -1.350 0.587
S -1.065 -0.216 3.538
C 1.065 1.655 -0.623
H 0.292 0.870 -3.071
H -3.860 0.792 -2.098
C -0.100 -0.287 -1.295
H -1.244 0.198 0.456
H -2.651 -1.379 -1.745
H 2.964 -2.154 2.804
H -1.932 0.283 -3.524

Structure: c1snnc1CCc1onc2c1[C@H]1CCCC[C@H]1N2